Computed bonds broken and formed (gas phase, 298.15 K, bond dissociation enthalpies in kcal/mol, ±0.6 kcal/mol)

CC(=O)c1c[nH]c2cc(CN)ccc12 + O (water) → NO (hydroxylamine) + CC(=O)c1c[nH]c2cc(C)ccc12
Broken: N-C in CC(=O)c1c[nH]c2cc(CN)ccc12 73.0, O-H in O (water) 118.6
Formed: N-O in NO (hydroxylamine) 63.6, C-H in CC(=O)c1c[nH]c2cc(C)ccc12 89.0
ΔH = 191.6 - 152.6 = 39.0 kcal/mol